# Geometry (calculated, isolated molecules, Å, at the energy minimum)

27
C8H15NO2Si
H -1.543 0.739 3.034
H -2.576 -1.482 -1.501
H 2.276 -0.418 1.717
N 1.041 3.028 0.311
H 0.677 -2.674 -2.419
H 0.027 -3.046 -0.823
C 0.932 1.926 0.643
O 1.328 0.024 3.350
H 0.296 1.596 -2.305
H -0.782 -0.965 1.018
H -1.319 0.624 0.483
Si -0.243 -0.643 -1.364
C -0.488 -0.085 0.438
H -1.929 -1.151 -3.104
H 1.763 0.700 -1.917
H -2.471 0.180 -2.086
H 1.592 -2.243 -0.967
H -0.797 2.282 2.629
O 1.886 -0.227 0.849
C 0.592 -2.307 -1.394
C 0.742 0.532 1.114
C 0.535 0.604 2.646
C -0.652 1.351 3.173
C -1.964 -0.786 -2.077
H 0.835 0.288 -3.360
C 0.754 0.607 -2.319
H -0.513 1.545 4.231
SMILES: CC(=O)[C@](O)(C#N)C[Si](C)(C)C

25
C7H13NO2SSi
O 0.662 1.415 3.991
H 1.871 -1.910 3.680
H 0.216 -1.329 4.078
H 1.299 1.249 -2.942
H 0.290 2.456 -2.145
H 1.553 -1.113 5.250
H -1.096 -2.212 -2.190
N 1.268 -1.000 -0.108
S 1.673 0.456 3.503
H -2.335 1.605 -0.750
H -2.842 -0.084 -0.766
C 0.336 -0.079 -0.170
C -2.334 0.689 -1.342
C 0.269 1.531 -2.723
C 1.171 0.045 1.847
Si -0.600 0.174 -1.788
H 0.457 -1.759 -2.886
H -1.042 -1.309 -3.707
C -0.569 -1.427 -2.731
C 1.283 -1.154 4.198
O 1.820 -0.925 1.193
H -2.921 0.877 -2.242
H -0.425 1.435 1.348
H -0.234 1.738 -3.668
C 0.232 0.632 1.070
SMILES: C[S@](=O)c1cc([Si](C)(C)C)no1